# Bond lengths and angles, calculated (isolated molecules, atoms numbered as in the SMILES, hydrogens last)

## NC(=O)c1ccc(S(=O)(=O)[C@H]2NC[C@H]3CCC[C@H]3N2)cc1

{"bond": "N1-C2", "length_angstrom": 1.364}
{"bond": "C2=O3", "length_angstrom": 1.215}
{"bond": "C2-C4", "length_angstrom": 1.499}
{"bond": "C4:C5", "length_angstrom": 1.394}
{"bond": "C5:C6", "length_angstrom": 1.387}
{"bond": "C6:C7", "length_angstrom": 1.392}
{"bond": "C7-S8", "length_angstrom": 1.763}
{"bond": "S8=O9", "length_angstrom": 1.433}
{"bond": "S8=O10", "length_angstrom": 1.436}
{"bond": "S8-C11", "length_angstrom": 1.806}
{"bond": "C11-N12", "length_angstrom": 1.436}
{"bond": "N12-C13", "length_angstrom": 1.465}
{"bond": "C13-C14", "length_angstrom": 1.526}
{"bond": "C14-C15", "length_angstrom": 1.539}
{"bond": "C15-C16", "length_angstrom": 1.546}
{"bond": "C16-C17", "length_angstrom": 1.538}
{"bond": "C17-C18", "length_angstrom": 1.521}
{"bond": "C18-N19", "length_angstrom": 1.465}
{"bond": "C7:C20", "length_angstrom": 1.389}
{"bond": "C20:C21", "length_angstrom": 1.389}
{"bond": "C21:C4", "length_angstrom": 1.395}
{"bond": "N19-C11", "length_angstrom": 1.445}
{"bond": "C18-C14", "length_angstrom": 1.532}

{"angle": "N1-C2-O3", "value_degrees": 122.4}
{"angle": "N1-C2-C4", "value_degrees": 115.9}
{"angle": "O3-C2-C4", "value_degrees": 121.6}
{"angle": "C2-C4-C5", "value_degrees": 117.2}
{"angle": "C2-C4-C21", "value_degrees": 122.6}
{"angle": "C5-C4-C21", "value_degrees": 120.1}
{"angle": "C4-C5-C6", "value_degrees": 120.1}
{"angle": "C5-C6-C7", "value_degrees": 119.1}
{"angle": "C6-C7-S8", "value_degrees": 119.1}
{"angle": "C6-C7-C20", "value_degrees": 121.6}
{"angle": "S8-C7-C20", "value_degrees": 119.3}
{"angle": "C7-S8-O9", "value_degrees": 108.4}
{"angle": "C7-S8-O10", "value_degrees": 108.2}
{"angle": "C7-S8-C11", "value_degrees": 103.1}

## NC(=O)c1ccc(S(=O)(=O)[C@H]2NC[C@H]3CCC[C@@H]3N2)cc1

{"bond": "N1-C2", "length_angstrom": 1.364}
{"bond": "C2=O3", "length_angstrom": 1.215}
{"bond": "C2-C4", "length_angstrom": 1.499}
{"bond": "C4:C5", "length_angstrom": 1.394}
{"bond": "C5:C6", "length_angstrom": 1.388}
{"bond": "C6:C7", "length_angstrom": 1.392}
{"bond": "C7-S8", "length_angstrom": 1.766}
{"bond": "S8=O9", "length_angstrom": 1.439}
{"bond": "S8=O10", "length_angstrom": 1.438}
{"bond": "S8-C11", "length_angstrom": 1.840}
{"bond": "C11-N12", "length_angstrom": 1.436}
{"bond": "N12-C13", "length_angstrom": 1.475}
{"bond": "C13-C14", "length_angstrom": 1.514}
{"bond": "C14-C15", "length_angstrom": 1.524}
{"bond": "C15-C16", "length_angstrom": 1.554}
{"bond": "C16-C17", "length_angstrom": 1.549}
{"bond": "C17-C18", "length_angstrom": 1.518}
{"bond": "C18-N19", "length_angstrom": 1.457}
{"bond": "C7:C20", "length_angstrom": 1.390}
{"bond": "C20:C21", "length_angstrom": 1.389}
{"bond": "C21:C4", "length_angstrom": 1.396}
{"bond": "N19-C11", "length_angstrom": 1.445}
{"bond": "C18-C14", "length_angstrom": 1.519}

{"angle": "N1-C2-O3", "value_degrees": 122.3}
{"angle": "N1-C2-C4", "value_degrees": 116.1}
{"angle": "O3-C2-C4", "value_degrees": 121.6}
{"angle": "C2-C4-C5", "value_degrees": 117.2}
{"angle": "C2-C4-C21", "value_degrees": 122.7}
{"angle": "C5-C4-C21", "value_degrees": 120.1}
{"angle": "C4-C5-C6", "value_degrees": 120.2}
{"angle": "C5-C6-C7", "value_degrees": 119.1}
{"angle": "C6-C7-S8", "value_degrees": 119.3}
{"angle": "C6-C7-C20", "value_degrees": 121.5}
{"angle": "S8-C7-C20", "value_degrees": 119.2}
{"angle": "C7-S8-O9", "value_degrees": 108.1}
{"angle": "C7-S8-O10", "value_degrees": 108.2}
{"angle": "C7-S8-C11", "value_degrees": 103.4}

## NC(=O)c1ccc(S(=O)(=O)[C@H]2NC[C@@H]3CCC[C@H]3N2)cc1

{"bond": "N1-C2", "length_angstrom": 1.364}
{"bond": "C2=O3", "length_angstrom": 1.215}
{"bond": "C2-C4", "length_angstrom": 1.499}
{"bond": "C4:C5", "length_angstrom": 1.394}
{"bond": "C5:C6", "length_angstrom": 1.387}
{"bond": "C6:C7", "length_angstrom": 1.392}
{"bond": "C7-S8", "length_angstrom": 1.763}
{"bond": "S8=O9", "length_angstrom": 1.433}
{"bond": "S8=O10", "length_angstrom": 1.436}
{"bond": "S8-C11", "length_angstrom": 1.805}
{"bond": "C11-N12", "length_angstrom": 1.438}
{"bond": "N12-C13", "length_angstrom": 1.472}
{"bond": "C13-C14", "length_angstrom": 1.517}
{"bond": "C14-C15", "length_angstrom": 1.523}
{"bond": "C15-C16", "length_angstrom": 1.553}
{"bond": "C16-C17", "length_angstrom": 1.550}
{"bond": "C17-C18", "length_angstrom": 1.518}
{"bond": "C18-N19", "length_angstrom": 1.455}
{"bond": "C7:C20", "length_angstrom": 1.389}
{"bond": "C20:C21", "length_angstrom": 1.389}
{"bond": "C21:C4", "length_angstrom": 1.395}
{"bond": "N19-C11", "length_angstrom": 1.454}
{"bond": "C18-C14", "length_angstrom": 1.521}

{"angle": "N1-C2-O3", "value_degrees": 122.4}
{"angle": "N1-C2-C4", "value_degrees": 116.0}
{"angle": "O3-C2-C4", "value_degrees": 121.6}
{"angle": "C2-C4-C5", "value_degrees": 117.2}
{"angle": "C2-C4-C21", "value_degrees": 122.6}
{"angle": "C5-C4-C21", "value_degrees": 120.1}
{"angle": "C4-C5-C6", "value_degrees": 120.1}
{"angle": "C5-C6-C7", "value_degrees": 119.1}
{"angle": "C6-C7-S8", "value_degrees": 119.2}
{"angle": "C6-C7-C20", "value_degrees": 121.6}
{"angle": "S8-C7-C20", "value_degrees": 119.2}
{"angle": "C7-S8-O9", "value_degrees": 108.3}
{"angle": "C7-S8-O10", "value_degrees": 108.3}
{"angle": "C7-S8-C11", "value_degrees": 103.0}

## NC(=O)c1ccc2c(c1)OC2

{"bond": "N1-C2", "length_angstrom": 1.367}
{"bond": "C2=O3", "length_angstrom": 1.216}
{"bond": "C2-C4", "length_angstrom": 1.498}
{"bond": "C4:C5", "length_angstrom": 1.399}
{"bond": "C5:C6", "length_angstrom": 1.405}
{"bond": "C6:C7", "length_angstrom": 1.373}
{"bond": "C7:C8", "length_angstrom": 1.384}
{"bond": "C8:C9", "length_angstrom": 1.371}
{"bond": "C8-O10", "length_angstrom": 1.381}
{"bond": "O10-C11", "length_angstrom": 1.482}
{"bond": "C9:C4", "length_angstrom": 1.408}
{"bond": "C11-C7", "length_angstrom": 1.511}

{"angle": "N1-C2-O3", "value_degrees": 122.0}
{"angle": "N1-C2-C4", "value_degrees": 116.2}
{"angle": "O3-C2-C4", "value_degrees": 121.8}
{"angle": "C2-C4-C5", "value_degrees": 121.5}
{"angle": "C2-C4-C9", "value_degrees": 116.0}
{"angle": "C5-C4-C9", "value_degrees": 122.5}
{"angle": "C4-C5-C6", "value_degrees": 122.1}
{"angle": "C5-C6-C7", "value_degrees": 115.0}
{"angle": "C6-C7-C8", "value_degrees": 122.0}
{"angle": "C6-C7-C11", "value_degrees": 151.2}
{"angle": "C8-C7-C11", "value_degrees": 86.8}
{"angle": "C7-C8-C9", "value_degrees": 125.1}
{"angle": "C7-C8-O10", "value_degrees": 97.4}
{"angle": "C9-C8-O10", "value_degrees": 137.5}

## NC(=O)c1ccc2c(n1)CCCC2

{"bond": "N1-C2", "length_angstrom": 1.349}
{"bond": "C2=O3", "length_angstrom": 1.219}
{"bond": "C2-C4", "length_angstrom": 1.504}
{"bond": "C4:C5", "length_angstrom": 1.389}
{"bond": "C5:C6", "length_angstrom": 1.384}
{"bond": "C6:C7", "length_angstrom": 1.393}
{"bond": "C7:C8", "length_angstrom": 1.400}
{"bond": "C8:N9", "length_angstrom": 1.338}
{"bond": "C8-C10", "length_angstrom": 1.506}
{"bond": "C10-C11", "length_angstrom": 1.522}
{"bond": "C11-C12", "length_angstrom": 1.523}
{"bond": "C12-C13", "length_angstrom": 1.523}
{"bond": "N9:C4", "length_angstrom": 1.333}
{"bond": "C13-C7", "length_angstrom": 1.509}

{"angle": "N1-C2-O3", "value_degrees": 124.3}
{"angle": "N1-C2-C4", "value_degrees": 114.1}
{"angle": "O3-C2-C4", "value_degrees": 121.6}
{"angle": "C2-C4-C5", "value_degrees": 119.1}
{"angle": "C2-C4-N9", "value_degrees": 117.5}
{"angle": "C5-C4-N9", "value_degrees": 123.4}
{"angle": "C4-C5-C6", "value_degrees": 117.7}
{"angle": "C5-C6-C7", "value_degrees": 120.1}
{"angle": "C6-C7-C8", "value_degrees": 117.8}
{"angle": "C6-C7-C13", "value_degrees": 120.5}
{"angle": "C8-C7-C13", "value_degrees": 121.7}
{"angle": "C7-C8-N9", "value_degrees": 122.3}
{"angle": "C7-C8-C10", "value_degrees": 121.6}
{"angle": "N9-C8-C10", "value_degrees": 116.1}

## NC(=O)c1ccc2c[nH]c(C[C@H](Cl)c3c[nH]c(NO)n3)c2n1

{"bond": "N1-C2", "length_angstrom": 1.379}
{"bond": "C2=O3", "length_angstrom": 1.213}
{"bond": "C2-C4", "length_angstrom": 1.499}
{"bond": "C4:C5", "length_angstrom": 1.427}
{"bond": "C5:C6", "length_angstrom": 1.367}
{"bond": "C6:C7", "length_angstrom": 1.416}
{"bond": "C7:C8", "length_angstrom": 1.386}
{"bond": "C8:N9", "length_angstrom": 1.367}
{"bond": "N9:C10", "length_angstrom": 1.362}
{"bond": "C10-C11", "length_angstrom": 1.485}
{"bond": "C11-C12", "length_angstrom": 1.535}
{"bond": "C12-Cl13", "length_angstrom": 1.797}
{"bond": "C12-C14", "length_angstrom": 1.487}
{"bond": "C14:C15", "length_angstrom": 1.362}
{"bond": "C15:N16", "length_angstrom": 1.381}
{"bond": "N16:C17", "length_angstrom": 1.351}
{"bond": "C17-N18", "length_angstrom": 1.392}
{"bond": "N18-O19", "length_angstrom": 1.419}
{"bond": "C17:N20", "length_angstrom": 1.309}
{"bond": "C10:C21", "length_angstrom": 1.391}
{"bond": "C21:N22", "length_angstrom": 1.356}
{"bond": "N22:C4", "length_angstrom": 1.313}
{"bond": "C21:C7", "length_angstrom": 1.438}
{"bond": "N20:C14", "length_angstrom": 1.385}

{"angle": "N1-C2-O3", "value_degrees": 123.1}
{"angle": "N1-C2-C4", "value_degrees": 114.1}
{"angle": "O3-C2-C4", "value_degrees": 122.7}
{"angle": "C2-C4-C5", "value_degrees": 118.6}
{"angle": "C2-C4-N22", "value_degrees": 116.2}
{"angle": "C5-C4-N22", "value_degrees": 125.2}
{"angle": "C4-C5-C6", "value_degrees": 119.7}
{"angle": "C5-C6-C7", "value_degrees": 117.5}
{"angle": "C6-C7-C8", "value_degrees": 135.3}
{"angle": "C6-C7-C21", "value_degrees": 118.0}
{"angle": "C8-C7-C21", "value_degrees": 106.7}
{"angle": "C7-C8-N9", "value_degrees": 106.7}
{"angle": "C8-N9-C10", "value_degrees": 112.8}
{"angle": "N9-C10-C11", "value_degrees": 124.1}